Computed geometry and vibrations of CC(=O)C[Si@@](C)(CNN)[C@H]1CCCNC1, C10H23N3OSi (isolated molecules, Å, at the energy minimum):

38
CC(=O)C[Si@@](C)(CNN)[C@H]1CCCNC1
C 2.9362 1.1964 2.1098
C 2.5328 0.2538 1.0062
O 2.9691 0.3624 -0.1237
C 1.5287 -0.8031 1.3594
Si -0.1858 -0.2962 0.7447
C -1.4337 -1.5197 1.4083
C -0.5709 1.4275 1.4124
N -0.5247 1.4663 2.8711
N -0.8982 2.7257 3.4348
C -0.1983 -0.2345 -1.1297
C 0.3034 -1.5383 -1.7677
C 0.2350 -1.4620 -3.2901
C -1.1672 -1.0753 -3.7474
N -1.6556 0.1640 -3.1495
C -1.5847 0.1175 -1.6922
H 3.4656 2.0507 1.6984
H 3.5921 0.6627 2.8001
H 2.0577 1.5057 2.6782
H 1.4824 -0.9665 2.4367
H 1.7936 -1.7354 0.8583
H -1.2433 -2.5201 1.0169
H -2.4510 -1.2412 1.1294
H -1.3882 -1.5825 2.4970
H -1.5364 1.7824 1.0161
H 0.1890 2.1166 1.0278
H -1.1756 0.7939 3.2528
H -0.0715 3.3088 3.4375
H -1.5780 3.1846 2.8323
H 0.4990 0.5634 -1.4179
H -0.3181 -2.3754 -1.4276
H 1.3265 -1.7427 -1.4502
H 0.9478 -0.7108 -3.6427
H 0.5247 -2.4167 -3.7342
H -1.8699 -1.8672 -3.4712
H -1.2094 -0.9743 -4.8318
H -1.0838 0.9335 -3.4793
H -2.3113 -0.6337 -1.3641
H -1.9280 1.0798 -1.3088

Vibrational wavenumbers, cm⁻¹: 23, 34, 54, 61, 74, 96, 114, 122, 136, 160, 175, 187, 195, 225, 227, 244, 276, 320, 334, 356, 392, 417, 426, 455, 516, 533, 567, 652, 699, 713, 727, 775, 777, 793, 805, 840, 842, 857, 861, 872, 892, 923, 962, 967, 975, 1008, 1026, 1055, 1085, 1101, 1130, 1135, 1143, 1147, 1152, 1159, 1222, 1228, 1260, 1264, 1282, 1292, 1307, 1320, 1332, 1351, 1368, 1382, 1387, 1395, 1396, 1450, 1464, 1467, 1476, 1480, 1482, 1486, 1488, 1490, 1499, 1501, 1520, 1682, 1748, 2932, 2990, 3000, 3011, 3018, 3022, 3025, 3028, 3032, 3052, 3071, 3071, 3080, 3087, 3104, 3106, 3110, 3116, 3156, 3421, 3498, 3527, 3550
Zero-point energy: 878.2 kJ/mol
Entropy at 298.15 K (vibrations below 60 cm^-1 counted as 60): 585.0 J/(mol K)
Rotational constants (GHz): 0.723, 0.336, 0.277